## Bond lengths and angles of C#C[C@@H]1SCC[C@H](S(C)(=O)=O)CC[C@@H]1S, computed (isolated molecules, atoms numbered as in the SMILES, hydrogens last)

| bond | length (Å) |
| --- | --- |
| C1#C2 | 1.206 |
| C2-C3 | 1.455 |
| C3-S4 | 1.839 |
| S4-C5 | 1.808 |
| C5-C6 | 1.529 |
| C6-C7 | 1.523 |
| C7-S8 | 1.785 |
| S8-C9 | 1.768 |
| S8=O10 | 1.436 |
| S8=O11 | 1.436 |
| C7-C12 | 1.537 |
| C12-C13 | 1.526 |
| C13-C14 | 1.532 |
| C14-S15 | 1.823 |
| C14-C3 | 1.547 |

| angle | value (degrees) |
| --- | --- |
| C1-C2-C3 | 178.2 |
| C2-C3-S4 | 112.6 |
| C2-C3-C14 | 112.8 |
| S4-C3-C14 | 116.1 |
| C3-S4-C5 | 106.0 |
| S4-C5-C6 | 115.3 |
| C5-C6-C7 | 112.4 |
| C6-C7-S8 | 112.2 |
| C6-C7-C12 | 113.1 |
| S8-C7-C12 | 107.5 |
| C7-S8-C9 | 104.9 |
| C7-S8-O10 | 107.1 |
| C7-S8-O11 | 108.8 |
| C9-S8-O10 | 107.6 |